Computed bond strengths (gas phase, 298.15 K, ±0.5 kcal/mol):

CSCC=C=CC(C)=O:

bond: radicals formed | bond dissociation enthalpy (kcal/mol)
C-S: C[S] + [CH2]C=C=CC(C)=O | 61.0
C-C: [CH2]SC + [CH]=C=CC(C)=O | 70.8
C-S: [CH3] (methyl radical) + CC(=O)C=C=CC[S] | 75.0
C-C: [CH]=C=CCSC + C[C]=O (acetyl radical) | 75.2
C-H: CS[CH]C=C=CC(C)=O + [H] (hydrogen atom) | 84.0
C-C: CSCC=C=C[C]=O + [CH3] (methyl radical) | 85.8
C-H: CSC[C]=C=CC(C)=O + [H] (hydrogen atom) | 87.2
C-H: CSCC=C=[C]C(C)=O + [H] (hydrogen atom) | 91.2
C-H: [CH2]SCC=C=CC(C)=O + [H] (hydrogen atom) | 94.4
C-H: [CH2]C(=O)C=C=CCSC + [H] (hydrogen atom) | 96.8

CSCC=C=CCCO:

C-S: C[S] + [CH2]C=C=CCCO | 61.4
C-C: [CH2]SC + [CH]=C=CCCO | 72.7
C-S: [CH3] (methyl radical) + OCCC=C=CC[S] | 74.8
C-C: [CH2]C=C=CCSC + [CH2]O | 75.3
C-C: [CH]=C=CCSC + [CH2]CO | 80.6
C-H: CS[CH]C=C=CCCO + [H] (hydrogen atom) | 86.1
C-H: CSCC=C=[C]CCO + [H] (hydrogen atom) | 86.6
C-H: CSC[C]=C=CCCO + [H] (hydrogen atom) | 88.4
C-H: CSCC=C=C[CH]CO + [H] (hydrogen atom) | 88.8
C-H: [CH2]SCC=C=CCCO + [H] (hydrogen atom) | 94.9
C-H: CSCC=C=CC[CH]O + [H] (hydrogen atom) | 95.1
C-O: [CH2]CC=C=CCSC + [OH] (hydroxyl radical) | 96.1
O-H: CSCC=C=CCC[O] + [H] (hydrogen atom) | 106.2

N#CCC=C=CCC=O:

C-C: [CH2]C=C=CCC#N + [CH]=O (formyl radical) | 70.3
C-C: [CH2]C#N + [CH]=C=CCC=O | 70.9
C-C: [CH]=C=CCC#N + [CH2]C=O | 72.5
C-H: N#CCC=C=C[CH]C=O + [H] (hydrogen atom) | 81.2
C-H: N#C[CH]C=C=CCC=O + [H] (hydrogen atom) | 82.3
C-H: N#CCC=C=CC[C]=O + [H] (hydrogen atom) | 89.4
C-H: N#CCC=C=[C]CC=O + [H] (hydrogen atom) | 89.6
C-H: N#CC[C]=C=CCC=O + [H] (hydrogen atom) | 90.3
C-C: [C]#N + [CH2]C=C=CCC=O | 106.8

NCC=C=CC1CO1:

C-C: [CH2]N + [CH]=C=CC1CO1 | 71.8
C-N: [NH2] (amino radical) + [CH2]C=C=CC1CO1 | 73.5
C-H: N[CH]C=C=CC1CO1 + [H] (hydrogen atom) | 78.8
C-C: [CH]=C=CCN + [CH]1CO1 | 86.1
C-H: NC[C]=C=CC1CO1 + [H] (hydrogen atom) | 88.0
C-H: NCC=C=[C]C1CO1 + [H] (hydrogen atom) | 91.2
C-H: NCC=C=C[C]1CO1 + [H] (hydrogen atom) | 98.1
N-H: [NH]CC=C=CC1CO1 + [H] (hydrogen atom) | 101.0
C-H: NCC=C=CC1[CH]O1 + [H] (hydrogen atom) | 103.6